Isomers of C4H4F2O2 (calculated, isolated molecules, 298.15 K, ±0.18 kcal/mol)

isomer: ΔH relative to the lowest isomer listed (kcal/mol)
O=C(/C=C(\O)F)CF: 0.0
O=C(/C=C(/O)F)CF: 13.7